Calculated positions (Å) and forces (eV/Å, ±0.009), distorted molecules. Atoms in the order of the SMILES, hydrogens last

CC(C)(C)C1=NCCO1

Energy above the relaxed shape: 4.089 eV

22
positions, forces
C 1.065 0.634 1.716 4.511 -5.759 -1.978
C 0.190 -0.440 0.847 3.457 1.366 1.612
C 0.980 -1.634 0.506 9.865 2.739 4.350
C -0.960 -0.920 1.615 -3.316 4.241 -3.661
C -0.086 0.263 -0.348 -1.710 1.497 -6.562
N 0.171 1.444 -0.817 0.223 -0.643 3.453
C -0.376 1.715 -2.086 0.074 -1.226 -2.709
C -1.264 0.383 -2.395 5.738 -0.972 -0.270
O -0.679 -0.589 -1.383 -1.098 2.061 0.603
H 0.460 1.373 1.931 -2.715 3.867 1.482
H 2.121 0.999 1.265 -2.823 -0.891 0.523
H 1.347 -0.054 2.534 -0.149 1.010 0.374
H 1.624 -2.155 1.493 -2.646 1.190 -2.329
H 0.667 -2.306 -0.120 -2.227 -3.682 -3.222
H 2.125 -1.233 0.045 -3.224 -0.956 0.609
H -1.648 -1.424 0.988 -0.146 -1.565 -0.808
H -1.609 -0.028 1.679 0.218 -0.117 1.714
H -0.672 -1.451 2.394 0.826 -1.955 3.913
H 0.479 1.842 -2.876 -1.392 -0.328 1.387
H -0.959 2.663 -2.148 0.312 -0.800 0.391
H -0.887 -0.126 -3.353 -1.590 1.091 1.126
H -2.255 0.578 -2.189 -2.188 -0.168 0.002

CC/N=C\CO

Energy above the relaxed shape: 0.253 eV

15
positions, forces
C -0.984 -2.216 0.319 -0.834 0.270 -1.491
C -0.362 -1.018 -0.424 -2.079 -0.816 -1.618
N 0.851 -0.644 0.176 1.140 1.905 0.735
C 1.119 0.615 0.246 1.795 -1.187 0.624
C 0.356 1.791 -0.267 0.991 0.413 0.113
O 1.007 3.006 0.087 -0.005 -0.309 -2.173
H -0.286 -3.024 0.296 0.391 -0.588 0.214
H -1.247 -1.963 1.322 0.098 0.228 0.753
H -1.934 -2.557 -0.163 0.799 0.324 0.159
H -1.141 -0.224 -0.503 0.533 -0.182 0.151
H -0.144 -1.300 -1.499 -0.200 0.078 1.071
H 2.116 0.890 0.716 -1.184 -0.330 -0.533
H 0.327 1.778 -1.345 -0.131 -0.032 -0.345
H -0.629 1.776 0.119 -1.249 0.003 0.244
H 0.979 3.097 1.005 -0.064 0.222 2.098